Computed reaction enthalpies from bond strengths (gas phase, 298.15 K, bond dissociation enthalpies in kJ/mol, from a machine-learned potential, ±1.9 kJ/mol):

CCC1CC(=O)N(S)C1 + chlorine (ClCl) -> O=C1CC(Cl)CN1S + chloroethane (CCCl); broken C-C in CCC1CC(=O)N(S)C1 361, Cl-Cl in chlorine (ClCl) 242; formed C-Cl in O=C1CC(Cl)CN1S 343, C-Cl in chloroethane (CCCl) 354; ΔH 603 - 697 = -94 kJ/mol

[O-][N+]#CCl + hydrogen bromide (Br) -> [O-][N+]#CBr + hydrogen chloride (Cl); broken C-Cl in [O-][N+]#CCl 312, Br-H in hydrogen bromide (Br) 365; formed C-Br in [O-][N+]#CBr 261, Cl-H in hydrogen chloride (Cl) 431; ΔH 677 - 692 = -15 kJ/mol